**Enthalpies of isomers (computed, gas phase, 298.15 K)**

C15H14ClNS (±0.3 kcal/mol):

| isomer | enthalpy above the lowest of these (kcal/mol) |
| --- | --- |
| C=C[C@@H](N/C=C/c1ccc(Cl)cc1)c1cccs1 | 0.0 |
| C=C[C@@H](N/C=C\c1ccc(Cl)cc1)c1cccs1 | 0.6 |

C5H9ClN2S (±0.4 kcal/mol):

| isomer | enthalpy above the lowest of these (kcal/mol) |
| --- | --- |
| CSC[C@@](N)(C#N)CCl | 0.0 |
| C=CCNC(=S)NCCl | 3.7 |
| S=C(NCCl)NC1CC1 | 10.0 |
| S=C(NCl)NC1CCC1 | 28.8 |

C13H25BFNO4S2 (±0.3 kcal/mol):

| isomer | enthalpy above the lowest of these (kcal/mol) |
| --- | --- |
| C=C[C@@]1(C(C)(C)C)S[C@@H](S(C)(=O)=O)[C@H](N(C)C)[C@@]1(F)B(O)O | 0.0 |
| C=C[C@@]1(C(C)(C)C)S[C@@H](S(C)(=O)=O)[C@H](N(C)C)[C@]1(F)B(O)O | 3.5 |
| C=C[C@@]1(C(C)(C)C)S[C@@H](S(C)(=O)=O)[C@@H](N(C)C)[C@@]1(F)B(O)O | 9.3 |
| C=C[C@@]1(C(C)(C)C)S[C@@H](S(C)(=O)=O)[C@@H](N(C)C)[C@]1(F)B(O)O | 13.3 |

C12H17NO2 (±0.2 kcal/mol):

| isomer | enthalpy above the lowest of these (kcal/mol) |
| --- | --- |
| C=C[C@@H](OC/C=C/c1ccco1)N(C)C | 0.0 |
| C=C[C@@H](OC/C=C\c1ccco1)N(C)C | 2.1 |

C9H18N2O (±0.5 kcal/mol):

| isomer | enthalpy above the lowest of these (kcal/mol) |
| --- | --- |
| C[C@H]1CC[C@@H](N)[C@H](C(N)=O)CC1 | 0.0 |
| CC(C)N1CC[C@@H](CN)CC1=O | 7.9 |
| C=C(C)CNC(=O)[C@@H](N)C(C)C | 16.1 |
| C=C(C)[C@@H](N)C(=O)NCC(C)C | 16.4 |
| C=C[C@@H](N)C(=O)NCC(C)(C)C | 16.8 |
| C[C@@H]1O[C@H](N)[C@@]2(C)CCNC[C@@H]12 | 19.7 |
| CC(=O)[C@@]1(CN)CCCN[C@H]1C | 22.1 |
| CC(=O)N/C=C\N(C)CC(C)C | 25.5 |
| COC[C@@](N)(C#N)CC(C)(C)C | 35.6 |
| C=C[C@@H]1C[C@H](N(C)C)CN[C@H]1O | 46.5 |
| C=C(CO/C=C/N(C)C)N(C)C | 78.0 |
| CN(C)N1CCO[C@@H](C2CC2)C1 | 81.2 |

C6H8N2O5 (±0.2 kcal/mol):

| isomer | enthalpy above the lowest of these (kcal/mol) |
| --- | --- |
| CC(=O)O/C=N\OC(=O)CC(N)=O | 0.0 |
| CC(=O)O/C=N/OC(=O)CC(N)=O | 1.3 |

C18H14N2O (±0.3 kcal/mol):

| isomer | enthalpy above the lowest of these (kcal/mol) |
| --- | --- |
| O/N=C/c1cccc2cc(/N=C/c3ccccc3)ccc12 | 0.0 |
| O/N=C\c1cccc2cc(/N=C/c3ccccc3)ccc12 | 2.3 |
| O/N=C/c1cccc2cc(/N=C\c3ccccc3)ccc12 | 4.7 |
| O/N=C\c1cccc2cc(/N=C\c3ccccc3)ccc12 | 7.0 |

C7H9ClN2 (±0.2 kcal/mol):

| isomer | enthalpy above the lowest of these (kcal/mol) |
| --- | --- |
| C=C[C@@H](Cl)N/C=C/CC#N | 0.0 |
| C=C[C@@H](Cl)N/C=C\CC#N | 1.0 |